# Conformers, calculated (isolated molecules, atoms numbered as in the SMILES, hydrogens last, from a machine-learned potential, ±0.1 kcal/mol)

## CCC/N=C\CC=O

{"conformer": "1", "shape": "C1-C2-C3-N4 66°; C2-C3-N4-C5 -129°; N4-C5-C6-C7 79°; C5-C6-C7-O8 -121°", "relative_energy_kcal_per_mol": 0.00}
{"conformer": "2", "shape": "C1-C2-C3-N4 -67°; C2-C3-N4-C5 119°; N4-C5-C6-C7 -177°; C5-C6-C7-O8 2°", "relative_energy_kcal_per_mol": 0.17}
{"conformer": "3", "shape": "C1-C2-C3-N4 -69°; C2-C3-N4-C5 115°; N4-C5-C6-C7 89°; C5-C6-C7-O8 114°", "relative_energy_kcal_per_mol": 0.34}
{"conformer": "4", "shape": "C1-C2-C3-N4 174°; C2-C3-N4-C5 98°; N4-C5-C6-C7 95°; C5-C6-C7-O8 112°", "relative_energy_kcal_per_mol": 0.64}

## CCC/N=C/CN

{"conformer": "1", "shape": "C1-C2-C3-N4 176°; C2-C3-N4-C5 120°; N4-C5-C6-N7 2°; C5-C6-N7-H18 60°", "relative_energy_kcal_per_mol": 0.00}
{"conformer": "2", "shape": "C1-C2-C3-N4 -62°; C2-C3-N4-C5 -121°; N4-C5-C6-N7 1°; C5-C6-N7-H18 60°", "relative_energy_kcal_per_mol": 0.20}
{"conformer": "3", "shape": "C1-C2-C3-N4 176°; C2-C3-N4-C5 119°; N4-C5-C6-N7 124°; C5-C6-N7-H18 -72°", "relative_energy_kcal_per_mol": 0.94}
{"conformer": "4", "shape": "C1-C2-C3-N4 64°; C2-C3-N4-C5 121°; N4-C5-C6-N7 -125°; C5-C6-N7-H18 72°", "relative_energy_kcal_per_mol": 1.17}

## CCC/N=C\CN

{"conformer": "1", "shape": "C1-C2-C3-N4 64°; C2-C3-N4-C5 -173°; N4-C5-C6-N7 -178°; C5-C6-N7-H18 58°", "relative_energy_kcal_per_mol": 0.00}
{"conformer": "2", "shape": "C1-C2-C3-N4 175°; C2-C3-N4-C5 86°; N4-C5-C6-N7 139°; C5-C6-N7-H18 61°", "relative_energy_kcal_per_mol": 0.67}
{"conformer": "3", "shape": "C1-C2-C3-N4 175°; C2-C3-N4-C5 87°; N4-C5-C6-N7 145°; C5-C6-N7-H18 172°", "relative_energy_kcal_per_mol": 0.68}
{"conformer": "4", "shape": "C1-C2-C3-N4 62°; C2-C3-N4-C5 102°; N4-C5-C6-N7 -173°; C5-C6-N7-H18 -59°", "relative_energy_kcal_per_mol": 0.79}
{"conformer": "5", "shape": "C1-C2-C3-N4 -68°; C2-C3-N4-C5 119°; N4-C5-C6-N7 84°; C5-C6-N7-H18 60°", "relative_energy_kcal_per_mol": 0.81}

## CCC/N=C\CNC(C)=O

{"conformer": "1", "shape": "C1-C2-C3-N4 -69°; C2-C3-N4-C5 110°; N4-C5-C6-N7 -175°; C5-C6-N7-C8 76°; C6-N7-C8-C9 -180°", "relative_energy_kcal_per_mol": 0.00}
{"conformer": "2", "shape": "C1-C2-C3-N4 -69°; C2-C3-N4-C5 120°; N4-C5-C6-N7 71°; C5-C6-N7-C8 -122°; C6-N7-C8-C9 177°", "relative_energy_kcal_per_mol": 0.64}

## CCC/N=C/COC(C)=O

{"conformer": "1", "shape": "C1-C2-C3-N4 176°; C2-C3-N4-C5 120°; N4-C5-C6-O7 127°; C5-C6-O7-C8 81°; C6-O7-C8-C9 178°", "relative_energy_kcal_per_mol": 0.00}
{"conformer": "2", "shape": "C1-C2-C3-N4 178°; C2-C3-N4-C5 117°; N4-C5-C6-O7 -1°; C5-C6-O7-C8 76°; C6-O7-C8-C9 -171°", "relative_energy_kcal_per_mol": 0.01}
{"conformer": "3", "shape": "C1-C2-C3-N4 -63°; C2-C3-N4-C5 -121°; N4-C5-C6-O7 128°; C5-C6-O7-C8 81°; C6-O7-C8-C9 178°", "relative_energy_kcal_per_mol": 0.23}
{"conformer": "4", "shape": "C1-C2-C3-N4 176°; C2-C3-N4-C5 120°; N4-C5-C6-O7 133°; C5-C6-O7-C8 172°; C6-O7-C8-C9 178°", "relative_energy_kcal_per_mol": 0.35}

## CCC/N=C/CS

{"conformer": "1", "shape": "C1-C2-C3-N4 -66°; C2-C3-N4-C5 120°; N4-C5-C6-S7 114°; C5-C6-S7-H18 -62°", "relative_energy_kcal_per_mol": 0.00}
{"conformer": "2", "shape": "C1-C2-C3-N4 177°; C2-C3-N4-C5 116°; N4-C5-C6-S7 113°; C5-C6-S7-H18 -62°", "relative_energy_kcal_per_mol": 0.30}
{"conformer": "3", "shape": "C1-C2-C3-N4 -63°; C2-C3-N4-C5 -121°; N4-C5-C6-S7 -115°; C5-C6-S7-H18 61°", "relative_energy_kcal_per_mol": 0.52}
{"conformer": "4", "shape": "C1-C2-C3-N4 -63°; C2-C3-N4-C5 -126°; N4-C5-C6-S7 113°; C5-C6-S7-H18 -62°", "relative_energy_kcal_per_mol": 0.57}
{"conformer": "5", "shape": "C1-C2-C3-N4 -63°; C2-C3-N4-C5 -120°; N4-C5-C6-S7 120°; C5-C6-S7-H18 74°", "relative_energy_kcal_per_mol": 1.74}